# Reaction enthalpies from bond strengths (calculated, isolated molecules, 298.15 K, bond dissociation enthalpies in kJ/mol, machine-learned potential, ±2 kJ/mol)

C#CCC(C)(C)C(C)C + O → CO + C#CCC(C)(C)CC: ΔH 59.8 kJ/mol
  broken: C-C in C#CCC(C)(C)C(C)C 363.8, O-H in O 496.4
  formed: C-O in CO 384.1, C-H in C#CCC(C)(C)CC 416.3